# Calculated enthalpies of isomers (isolated molecules, 298.15 K)

## C13H11N5O2S2 (±0.3 kcal/mol)

| isomer | relative enthalpy (kcal/mol) |
| --- | --- |
| O=S(=O)(Nc1cnsc1)/C(=N\c1cnc[nH]1)c1ccccc1 | 1.0 |
| O=S(=O)(Nc1cnsc1)/C(=N/c1cnc[nH]1)c1ccccc1 | 0.0 |

## C12H12F3NO (±0.3 kcal/mol)

| isomer | relative enthalpy (kcal/mol) |
| --- | --- |
| N[C@H]1CC[C@@H](c2ccc(C(F)(F)F)cc2)C1=O | 0.4 |
| N[C@H]1CC[C@H](c2ccc(C(F)(F)F)cc2)C1=O | 0.0 |

## C10H17NO (±0.5 kcal/mol)

| isomer | relative enthalpy (kcal/mol) |
| --- | --- |
| O=N[C@H](CC1CCC1)C1CCC1 | 108.6 |
| C=CO[C@H](/C=C/N(C)C)C1CC1 | 85.7 |
| C=C[C@H](N/C=C\OC)C1CCC1 | 83.8 |
| CO/C(CC1CC1)=N/CC1CC1 | 76.8 |
| CN(C)C/C=C/C(=O)CC1CC1 | 68.4 |
| C=C[C@H](CC(C)=O)N/C=C\CC | 50.6 |
| C1CN[C@H]2[C@H](C1)CO[C@H]1CC[C@@H]21 | 45.6 |
| C=CCCN(C)C(=O)CC(=C)C | 43.5 |
| CN[C@H]1[C@H]2CCC[C@H]2[C@@H]1C(C)=O | 40.5 |
| CCC[C@H]1CC[C@@H](OC)[C@@H]1C#N | 33.8 |
| CC(=O)N1CC[C@H]2CCCC[C@H]21 | 5.8 |
| NC(=O)[C@]12CCCC[C@H]1CCC2 | 0.0 |

## C4H8BNO3 (±0.19 kcal/mol)

| isomer | relative enthalpy (kcal/mol) |
| --- | --- |
| OB(O)/C=N\C[C@H]1CO1 | 5.4 |
| OB(O)/C=N/C[C@H]1CO1 | 0.0 |